A relaxed molecule: computed positions (Å); atoms in no particular order

C1: at (0.25, -0.34, 0.42)
O2: at (-0.86, -0.72, 0.74)
H3: at (-1.34, 1.98, 0.62)
H4: at (-0.38, -2.77, 2.20)
H5: at (1.05, 0.97, -1.05)
C6: at (0.51, 1.06, -0.10)
H7: at (-0.65, -3.21, 0.52)
C8: at (0.08, -3.21, 1.32)
H9: at (1.21, 1.54, 0.59)
H10: at (2.40, -0.81, 0.28)
F11: at (0.41, -4.53, 1.62)
H12: at (0.19, 3.24, -1.76)
H13: at (-1.28, 3.92, -0.95)
C14: at (1.43, -1.22, 0.54)
C15: at (-0.72, 3.04, -1.22)
H16: at (2.23, -3.10, 1.01)
H17: at (-2.56, 1.83, -1.54)
C18: at (-0.74, 1.88, -0.27)
C19: at (1.34, -2.49, 0.94)
C20: at (-1.48, 1.79, -1.57)
H21: at (-1.07, 1.16, -2.34)

Bonds of each atom but hydrogen, with their lengths:
C1: O2 1.22, C6 1.52, C14 1.48
O2: C1 1.22
C6: C1 1.52, H5 1.10, H9 1.09, C18 1.50
C8: H4 1.09, H7 1.08, F11 1.39, C19 1.50
F11: C8 1.39
C14: C1 1.48, H10 1.08, C19 1.33
C15: H12 1.08, H13 1.08, C18 1.50, C20 1.50
C18: H3 1.08, C6 1.50, C15 1.50, C20 1.50
C19: C8 1.50, C14 1.33, H16 1.08
C20: C15 1.50, H17 1.08, C18 1.50, H21 1.08

Double bonds: C1=O2, C14=C19

C14=C19 Z: C1 and C8 on the same side

SMILES: O=C(/C=C\CF)CC1CC1

Atoms in the order of the SMILES: O2, C1, C14, C19, C8, F11, C6, C18, C15, C20